Acidities (calculated, gas phase, 298.15 K, ±0.5 kcal/mol)

CP(C)C1CC(CS(N)(=O)=O)C1Cl

ion formed	atom	deprotonation enthalpy (kcal/mol)
CP(C)C1CC(CS([NH-])(=O)=O)C1Cl	N	338.0
CP(C)C1CC([CH-]S(N)(=O)=O)C1Cl	C	361.0

CN(C)c1cc(C2CC2)[nH]n1

ion formed	atom	deprotonation enthalpy (kcal/mol)
CN(C)c1cc(C2CC2)[n-]n1	N	353.5